Heats of reaction, computed (gas phase, 298.15 K, machine-learned potential, ±3 kJ/mol)

reaction	reaction enthalpy (kJ/mol)
C=Cc1cc(S)ccc1Cc1ccccc1 + chlorine (ClCl) = C=Cc1cc(S)ccc1Cc1cccc(Cl)c1 + hydrogen chloride (Cl)	-124.0
C=Cc1cc(S)ccc1Cc1ccccc1 + hydrogen bromide (Br) = CC(Br)c1cc(S)ccc1Cc1ccccc1	-72.2
C=Cc1cc(S)ccc1Cc1ccccc1 + hydrogen ([H][H]) = CCc1cc(S)ccc1Cc1ccccc1	-121.7
C=Cc1cc(S)ccc1Cc1ccccc1 + hydrogen chloride (Cl) = Sc1ccc(Cc2ccccc2)c(CCCl)c1	-61.2
C=Cc1cc(S)ccc1Cc1ccccc1 + bromine (BrBr) = Sc1ccc(Cc2ccccc2)c(C(Br)CBr)c1	-115.2
C=Cc1cc(S)ccc1Cc1ccccc1 + chlorine (ClCl) = C=Cc1cc(S)ccc1C(Cl)c1ccccc1 + hydrogen chloride (Cl)	-115.5
C=Cc1cc(S)ccc1Cc1ccccc1 + hydrogen chloride (Cl) = CC(Cl)c1cc(S)ccc1Cc1ccccc1	-63.6
C=Cc1cc(S)ccc1Cc1ccccc1 + nitric acid (O[N+](=O)[O-]) = C=Cc1cc(S)ccc1Cc1ccccc1[N+](=O)[O-] + water (O)	-116.1
C=Cc1cc(SC)ccc1N + nitric acid (O[N+](=O)[O-]) = C=Cc1cc(SC)cc([N+](=O)[O-])c1N + water (O)	-133.4
C=Cc1cc(SC)ccc1N + chlorine (ClCl) = C=Cc1cc(SC)cc(Cl)c1N + hydrogen chloride (Cl)	-127.0
C=Cc1cc(SC)ccc1N + bromine (BrBr) = CSc1ccc(N)c(C(Br)CBr)c1	-116.4
C=Cc1cc(SC)ccc1N + hydrogen peroxide (OO) = C=Cc1cc(S(C)=O)ccc1N + water (O)	-216.9
C=Cc1cc(SC)ccc1N + hydrogen chloride (Cl) = CSc1ccc(N)c(C(C)Cl)c1	-66.1
C=Cc1cc(SC)ccc1N + hydrogen bromide (Br) = CSc1ccc(N)c(CCBr)c1	-65.6
C=Cc1cc(SC)ccc1N + nitric acid (O[N+](=O)[O-]) = C=Cc1c(N)ccc(SC)c1[N+](=O)[O-] + water (O)	-107.1
C=Cc1cc(SC)ccc1N + water (O) = CSc1ccc(N)c(C(C)O)c1	-49.2
C=Cc1ccc(C(C)C)c(C2CC2)c1 + chlorine (ClCl) = C=Cc1cc(Cl)c(C(C)C)c(C2CC2)c1 + hydrogen chloride (Cl)	-113.3
C=Cc1ccc(C(C)C)c(C2CC2)c1 + hydrogen chloride (Cl) = CC(C)c1ccc(C(C)Cl)cc1C1CC1	-60.3
C=Cc1ccc(C(C)C)c(C2CC2)c1 + hydrogen ([H][H]) = C=Cc1ccc(C(C)C)c(C(C)C)c1	-149.6
C=Cc1ccc(C(C)C)c(C2CC2)c1 + nitric acid (O[N+](=O)[O-]) = C=Cc1cc(C2CC2)c(C(C)C)c([N+](=O)[O-])c1 + water (O)	-107.5
C=Cc1ccc(C(C)C)c(C2CC2)c1 + hydrogen bromide (Br) = CC(C)c1ccc(C(C)Br)cc1C1CC1	-69.8
C=Cc1ccc(C(C)C)c(C2CC2)c1 + chlorine (ClCl) = C=Cc1ccc(C(C)C)c(C2CC2)c1Cl + hydrogen chloride (Cl)	-112.7
C=Cc1ccc(C(C)C)c(C2CC2)c1 + bromine (BrBr) = CC(C)c1ccc(C(Br)CBr)cc1C1CC1	-113.2
C=Cc1ccc(C(C)C)c(C2CC2)c1 + hydrogen chloride (Cl) = CC(C)c1ccc(CCCl)cc1C1CC1	-54.3